# Vibrations (computed, isolated molecules, harmonic)

## ONc1ccsc1OCF, C5H6FNO2S

Vibrational wavenumbers, cm⁻¹: 48, 73, 95, 144, 173, 235, 314, 336, 375, 455, 496, 552, 610, 626, 684, 717, 767, 846, 873, 894, 991, 1036, 1054, 1089, 1117, 1182, 1228, 1285, 1313, 1378, 1426, 1449, 1478, 1515, 1531, 1632, 3074, 3165, 3231, 3259, 3516, 3828
Zero-point energy: 3.105 eV
Entropy at 298.15 K (vibrations below 60 cm^-1 counted as 60): 413.5 J/(mol K)
Rotational constants (GHz): 1.306, 1.139, 0.669

## ONc1cn[nH]c1S, C3H5N3OS

Vibrational wavenumbers, cm⁻¹: 47, 161, 195, 218, 263, 334, 372, 461, 489, 540, 648, 683, 744, 860, 898, 955, 963, 1036, 1119, 1146, 1252, 1264, 1377, 1394, 1414, 1487, 1526, 1614, 2667, 3270, 3485, 3676, 3828
Zero-point energy: 2.504 eV
Entropy at 298.15 K (vibrations below 60 cm^-1 counted as 60): 369.9 J/(mol K)
Rotational constants (GHz): 2.275, 1.571, 0.958

## ONc1cn[nH]n1, C2H4N4O

Vibrational wavenumbers, cm⁻¹: 59, 204, 320, 383, 473, 492, 672, 706, 744, 846, 905, 991, 1025, 1054, 1163, 1205, 1260, 1350, 1392, 1411, 1484, 1539, 1589, 3297, 3518, 3691, 3828
Zero-point energy: 2.207 eV
Entropy at 298.15 K (vibrations below 60 cm^-1 counted as 60): 328.8 J/(mol K)
Rotational constants (GHz): 7.901, 2.052, 1.673

## ONc1cncc(C(F)(F)F)n1, C5H4F3N3O

Vibrational wavenumbers, cm⁻¹: 31, 87, 136, 146, 197, 266, 320, 329, 361, 387, 479, 506, 530, 587, 604, 663, 698, 747, 775, 826, 906, 943, 958, 1028, 1073, 1153, 1186, 1207, 1217, 1247, 1323, 1381, 1412, 1426, 1478, 1519, 1605, 1637, 3219, 3227, 3533, 3818
Zero-point energy: 2.800 eV
Entropy at 298.15 K (vibrations below 60 cm^-1 counted as 60): 416.5 J/(mol K)
Rotational constants (GHz): 1.981, 0.561, 0.476

## ONc1cncc([C@H](O)[C@@H]2CCCC[C@H]2Cl)c1, C12H17ClN2O2

Vibrational wavenumbers, cm⁻¹: 30, 47, 62, 77, 104, 151, 168, 177, 206, 234, 247, 275, 304, 330, 339, 350, 359, 375, 422, 447, 456, 493, 515, 546, 600, 632, 685, 734, 748, 759, 809, 836, 866, 879, 907, 918, 938, 949, 962, 979, 987, 1036, 1054, 1063, 1072, 1073, 1087, 1116, 1138, 1147, 1175, 1197, 1229, 1244, 1249, 1261, 1272, 1305, 1309, 1325, 1326, 1348, 1370, 1375, 1382, 1385, 1390, 1394, 1406, 1413, 1450, 1480, 1492, 1493, 1500, 1510, 1524, 1627, 1646, 3022, 3024, 3028, 3034, 3039, 3053, 3073, 3082, 3086, 3100, 3102, 3168, 3176, 3210, 3520, 3825, 3836
Zero-point energy: 7.758 eV
Entropy at 298.15 K (vibrations below 60 cm^-1 counted as 60): 533.7 J/(mol K)
Rotational constants (GHz): 0.665, 0.251, 0.226

## ONc1cncc(NC2CCCC2)n1, C9H14N4O

Vibrational wavenumbers, cm⁻¹: 24, 46, 47, 76, 104, 166, 190, 208, 270, 303, 330, 360, 411, 438, 484, 491, 585, 598, 630, 651, 682, 747, 768, 774, 825, 848, 868, 896, 897, 912, 969, 977, 993, 1010, 1026, 1063, 1103, 1135, 1142, 1177, 1208, 1216, 1226, 1243, 1271, 1291, 1306, 1320, 1331, 1344, 1356, 1368, 1388, 1407, 1437, 1449, 1490, 1501, 1502, 1525, 1526, 1544, 1599, 1645, 3022, 3029, 3057, 3068, 3070, 3097, 3108, 3116, 3124, 3162, 3234, 3532, 3621, 3824
Zero-point energy: 6.433 eV
Entropy at 298.15 K (vibrations below 60 cm^-1 counted as 60): 480.2 J/(mol K)
Rotational constants (GHz): 1.385, 0.352, 0.298